## Conformers (calculated, gas phase, atoms numbered as in the SMILES, hydrogens last, ±0.1 kcal/mol)

### O=C(Oc1cnon1)c1ccc2nsc(/C=N/O)c2c1

| conformer | shape | ΔE (kcal/mol) |
| --- | --- | --- |
| 1 | O1-C2-O3-C4 0°; C2-O3-C4-C5 0°; O1-C2-C9-C10 0°; S14-C15-C16-N17 -180°; C16-N17-O18-H25 180° | 0.00 |
| 2 | O1-C2-O3-C4 0°; C2-O3-C4-C5 0°; O1-C2-C9-C10 0°; S14-C15-C16-N17 0°; C16-N17-O18-H25 180° | 0.48 |
| 3 | O1-C2-O3-C4 -1°; C2-O3-C4-C5 8°; O1-C2-C9-C10 180°; S14-C15-C16-N17 180°; C16-N17-O18-H25 180° | 0.66 |
| 4 | O1-C2-O3-C4 0°; C2-O3-C4-C5 1°; O1-C2-C9-C10 179°; S14-C15-C16-N17 -1°; C16-N17-O18-H25 180° | 0.87 |

### O=C(Oc1cnon1)c1cccc2cc3cnnnc3cc12

| conformer | shape | ΔE (kcal/mol) |
| --- | --- | --- |
| 1 | O1-C2-O3-C4 1°; C2-O3-C4-C5 -32°; O1-C2-C9-C10 -177° | 0.00 |
| 2 | O1-C2-O3-C4 0°; C2-O3-C4-C5 -27°; O1-C2-C9-C10 -29° | 1.70 |
| 3 | O1-C2-O3-C4 -3°; C2-O3-C4-C5 12°; O1-C2-C9-C10 -29° | 1.79 |

### O=C(Oc1cnon1)n1cnnn1

| conformer | shape | ΔE (kcal/mol) |
| --- | --- | --- |
| 1 | O1-C2-O3-C4 -1°; C2-O3-C4-C5 -30°; O1-C2-N9-C10 -2° | 0.00 |
| 2 | O1-C2-O3-C4 0°; C2-O3-C4-C5 -1°; O1-C2-N9-C10 -180° | 0.36 |